## Proton affinities, calculated (isolated molecules, 298.15 K, ±1.9 kJ/mol)

### NCOC(=O)C(N)Cl

| ion formed | atom | proton affinity (kJ/mol) |
| --- | --- | --- |
| NC(Cl)C(=O)OC[NH3+] | N | 875 |
| NCOC(=O)C([NH3+])Cl | N | 868 |
| NCOC(=[OH+])C(N)Cl | O | 835 |

### ON=Cc1c[nH]cn1

| ion formed | atom | proton affinity (kJ/mol) |
| --- | --- | --- |
| ON=Cc1c[nH]c[nH+]1 | N | 943 |
| O[NH+]=Cc1c[nH]cn1 | N | 929 |